A relaxed molecule, calculated positions (Å). Atoms in no particular order

atom x y z
C1 -2.159 1.734 0.044
C2 1.775 -1.353 0.801
C3 3.246 -2.856 0.208
C4 -2.560 0.758 -1.050
H5 5.008 -1.864 1.001
O6 0.299 1.949 -0.022
O7 -2.306 0.980 -2.214
H8 -2.661 -1.099 -0.042
H9 1.667 0.715 -0.791
H10 -2.014 1.209 0.988
H11 -0.938 3.479 0.321
C12 3.946 -1.881 0.837
H13 -0.303 -1.558 1.170
H14 0.390 0.021 1.593
C15 -0.945 2.583 -0.294
O16 -0.067 -0.324 -0.401
O17 1.923 -2.556 0.177
H18 3.526 -3.787 -0.248
H19 3.158 0.032 1.742
H20 -0.991 2.874 -1.346
H21 -3.701 -0.994 -1.481
C22 2.982 -0.895 1.223
H23 -4.155 -0.169 0.037
C24 0.585 0.847 -0.833
H25 -3.023 2.395 0.181
C26 0.405 -0.789 0.862
H27 0.244 1.006 -1.855
C28 -3.329 -0.456 -0.614

SMILES: CC(=O)CCOCOCc1ccco1